Computed positions (Å), a relaxed molecule. Atoms in no particular order

atom x y z
S1 1.200 -0.209 2.232
H2 -0.115 0.737 -2.499
H3 -4.434 1.720 -0.298
C4 0.421 -1.126 -0.792
C5 3.457 -1.172 2.959
C6 3.232 -1.643 1.643
H7 -2.764 0.256 0.821
H8 2.341 0.107 4.359
C9 2.434 -0.381 3.403
H10 -1.785 2.158 -3.633
H11 3.914 -2.282 1.100
H12 -3.948 2.660 -2.539
H13 0.133 -1.407 -1.795
C14 2.045 -1.207 1.101
C15 -2.573 0.680 -0.153
C16 -1.367 0.395 -0.787
H17 2.207 -2.156 -0.825
C18 -3.496 1.498 -0.788
O19 -0.491 -0.398 -0.086
C20 1.567 -1.521 -0.229
C21 -3.224 2.027 -2.047
H22 4.328 -1.408 3.548
C23 -2.012 1.741 -2.662
C24 -1.070 0.930 -2.033

Bonds of each atom but hydrogen, with their lengths:
S1: C9 1.710, C14 1.729
C4: H13 1.081, O19 1.364, C20 1.337
C5: C6 1.416, C9 1.367, H22 1.078
C6: C5 1.416, H11 1.081, C14 1.376
C9: S1 1.710, C5 1.367, H8 1.077
C14: S1 1.729, C6 1.376, C20 1.448
C15: H7 1.079, C16 1.392, C18 1.387
C16: C15 1.392, O19 1.374, C24 1.388
C18: H3 1.081, C15 1.387, C21 1.392
O19: C4 1.364, C16 1.374
C20: C4 1.337, C14 1.448, H17 1.081
C21: H12 1.080, C18 1.392, C23 1.389
C23: H10 1.081, C21 1.389, C24 1.393
C24: H2 1.080, C16 1.388, C23 1.393

Double bond: C4=C20
Aromatic bonds: S1:C9, S1:C14, C5:C6, C5:C9, C6:C14, C15:C16, C15:C18, C16:C24, C18:C21, C21:C23, C23:C24

SMILES: C(=C/c1cccs1)/Oc1ccccc1

Atoms in the order of the SMILES: C4, C20, C14, C6, C5, C9, S1, O19, C16, C15, C18, C21, C23, C24